# Geometry and vibrations (computed, isolated molecules, Å, at the energy minimum)

## O=C(O)/C=C/[C@H](O)CCO, C6H10O4

Harmonic vibrations (cm^-1): 42, 46, 101, 143, 155, 221, 260, 262, 286, 362, 400, 482, 536, 558, 593, 632, 688, 767, 829, 876, 909, 936, 963, 1001, 1014, 1083, 1105, 1135, 1159, 1218, 1249, 1262, 1295, 1308, 1332, 1374, 1390, 1395, 1454, 1467, 1472, 1528, 1712, 1795, 3025, 3031, 3051, 3070, 3104, 3153, 3221, 3751, 3774, 3860
Zero-point energy: 102.7 kcal/mol
Entropy at 298.15 K (vibrations below 60 cm^-1 counted as 60): 428.1 J/(mol K)
Rotational constants (GHz): 2.281, 0.636, 0.629

20
O=C(O)/C=C/[C@H](O)CCO
O -2.1577 2.6265 0.4621
C -2.2215 1.7887 -0.4036
O -3.3590 1.5466 -1.0905
C -1.1236 0.9099 -0.8483
C 0.0785 1.0159 -0.2826
C 1.2669 0.1735 -0.6411
O 0.9984 -0.7389 -1.6824
C 1.8365 -0.5168 0.6039
C 0.8376 -1.3929 1.3299
O 0.4223 -2.4269 0.4329
H -4.0149 2.1633 -0.7424
H -1.3191 0.2010 -1.6385
H 0.2166 1.7608 0.4950
H 2.0382 0.8480 -1.0236
H 0.6276 -1.5289 -1.2718
H 2.1918 0.2443 1.3014
H 2.6950 -1.1161 0.2996
H 1.3002 -1.8301 2.2167
H -0.0264 -0.8021 1.6437
H -0.2874 -2.9257 0.8396

## CP(C)CCc1ccc([N+](=O)[O-])cc1, C10H14NO2P

Harmonic vibrations (cm^-1): 33, 36, 49, 71, 109, 147, 175, 199, 224, 237, 260, 276, 301, 356, 366, 413, 419, 527, 533, 613, 640, 659, 702, 705, 724, 752, 772, 816, 839, 852, 869, 873, 895, 927, 965, 971, 986, 996, 1022, 1036, 1113, 1133, 1150, 1198, 1201, 1237, 1297, 1316, 1331, 1337, 1349, 1368, 1386, 1448, 1453, 1466, 1469, 1477, 1482, 1495, 1535, 1584, 1649, 1654, 3013, 3022, 3024, 3040, 3072, 3092, 3109, 3111, 3128, 3133, 3180, 3191, 3233, 3234
Zero-point energy: 141.6 kcal/mol
Entropy at 298.15 K (vibrations below 60 cm^-1 counted as 60): 505.3 J/(mol K)
Rotational constants (GHz): 1.333, 0.293, 0.278

28
CP(C)CCc1ccc([N+](=O)[O-])cc1
C 1.5694 -0.7635 1.0190
P 0.9987 0.6574 2.0374
C 2.6423 1.2375 2.6182
C 0.7258 1.9487 0.7381
C -0.6947 1.9716 0.1593
C -1.0611 0.6810 -0.5185
C -0.5083 0.3568 -1.7599
C -0.7789 -0.8588 -2.3692
C -1.6196 -1.7498 -1.7182
N -1.9146 -3.0387 -2.3543
O -2.6757 -3.7976 -1.7723
O -1.3809 -3.2759 -3.4284
C -2.1960 -1.4599 -0.4924
C -1.9085 -0.2372 0.1013
H 0.7305 -1.2338 0.5096
H 2.0196 -1.5034 1.6810
H 2.3105 -0.4567 0.2783
H 2.5306 2.1590 3.1880
H 3.0765 0.4855 3.2762
H 3.3266 1.4131 1.7860
H 1.4636 1.8288 -0.0611
H 0.9230 2.9107 1.2171
H -1.4051 2.1708 0.9623
H -0.7743 2.7918 -0.5567
H 0.1467 1.0634 -2.2531
H -0.3576 -1.1239 -3.3260
H -2.8498 -2.1795 -0.0256
H -2.3388 0.0025 1.0640

## CC(=O)O[C@H]1CCC[C@@H]1Cc1ccccc1, C14H18O2

Harmonic vibrations (cm^-1): 26, 39, 46, 68, 85, 92, 99, 136, 193, 232, 253, 340, 344, 366, 386, 412, 480, 533, 550, 577, 608, 627, 629, 671, 712, 757, 805, 828, 856, 859, 878, 919, 926, 935, 965, 987, 992, 1004, 1012, 1018, 1026, 1049, 1072, 1084, 1085, 1094, 1124, 1138, 1158, 1172, 1199, 1208, 1233, 1249, 1256, 1283, 1299, 1315, 1323, 1327, 1337, 1348, 1360, 1366, 1393, 1400, 1418, 1479, 1487, 1487, 1492, 1497, 1498, 1518, 1532, 1631, 1653, 1793, 3024, 3042, 3044, 3048, 3057, 3060, 3071, 3078, 3096, 3112, 3120, 3137, 3166, 3170, 3178, 3184, 3193, 3205
Zero-point energy: 183.9 kcal/mol
Entropy at 298.15 K (vibrations below 60 cm^-1 counted as 60): 520.1 J/(mol K)
Rotational constants (GHz): 0.802, 0.442, 0.333

34
CC(=O)O[C@H]1CCC[C@@H]1Cc1ccccc1
C -1.3930 1.7318 2.3384
C -0.1470 1.6522 1.5096
O 0.4288 2.5909 1.0205
O 0.2377 0.3704 1.3626
C 1.3462 0.1217 0.4888
C 2.6526 -0.0828 1.2348
C 3.5058 -0.7804 0.1796
C 2.5312 -1.7652 -0.4944
C 1.1132 -1.1865 -0.2714
C 0.3244 -1.0028 -1.5695
C -1.0477 -0.4253 -1.3466
C -1.3057 0.9281 -1.5563
C -2.5634 1.4638 -1.2927
C -3.5837 0.6479 -0.8174
C -3.3383 -0.7063 -0.6072
C -2.0809 -1.2345 -0.8704
H -2.2069 1.2652 1.7844
H -1.6285 2.7706 2.5403
H -1.2607 1.1821 3.2673
H 1.4365 0.9648 -0.1976
H 2.4695 -0.7484 2.0816
H 3.0754 0.8477 1.6079
H 4.3823 -1.2730 0.5956
H 3.8582 -0.0453 -0.5461
H 2.6104 -2.7507 -0.0373
H 2.7488 -1.8867 -1.5555
H 0.5434 -1.8412 0.3918
H 0.8957 -0.3508 -2.2358
H 0.2379 -1.9712 -2.0675
H -0.5151 1.5732 -1.9188
H -2.7429 2.5173 -1.4581
H -4.5622 1.0609 -0.6164
H -4.1267 -1.3493 -0.2415
H -1.8951 -2.2883 -0.7028

## C=CCCO[SiH2]CF, C5H11FOSi

Harmonic vibrations (cm^-1): 17, 39, 66, 84, 122, 176, 211, 253, 309, 370, 467, 579, 662, 678, 731, 776, 818, 853, 915, 937, 941, 961, 1011, 1026, 1031, 1081, 1142, 1163, 1248, 1257, 1292, 1318, 1326, 1370, 1422, 1459, 1472, 1480, 1522, 1695, 2246, 2274, 3016, 3035, 3039, 3073, 3088, 3096, 3142, 3167, 3235
Zero-point energy: 95.3 kcal/mol
Entropy at 298.15 K (vibrations below 60 cm^-1 counted as 60): 430.1 J/(mol K)
Rotational constants (GHz): 4.013, 0.675, 0.615

19
C=CCCO[SiH2]CF
C -3.3357 -1.2698 -0.2051
C -2.0241 -1.2409 -0.4351
C -0.9829 -1.3551 0.6328
C -0.0584 -0.1531 0.6780
O 0.6657 -0.0824 -0.5492
Si 1.5043 1.2431 -0.9972
C 3.0113 1.5075 0.0989
F 2.5830 1.7950 1.4060
H -3.7270 -1.3911 0.7968
H -4.0515 -1.1783 -1.0090
H -1.6600 -1.1190 -1.4483
H -0.3662 -2.2403 0.4613
H -1.4597 -1.4664 1.6085
H 0.6433 -0.2455 1.5088
H -0.6369 0.7647 0.8194
H 1.9635 1.0174 -2.3775
H 0.6590 2.4503 -0.8971
H 3.6454 0.6209 0.1492
H 3.6270 2.3428 -0.2411